## Bonds broken and formed, calculated (gas phase, 298.15 K, bond dissociation enthalpies in kJ/mol, ±2 kJ/mol)

CCCNCC(C)C + BrBr (bromine) → CBr (bromomethane) + CC(C)CNCCBr; broken C-C in CCCNCC(C)C 374, Br-Br in BrBr (bromine) 192; formed C-Br in CBr (bromomethane) 294, C-Br in CC(C)CNCCBr 302; ΔH 566 - 596 = -30 kJ/mol